**Bonds broken and formed (computed, gas phase, 298.15 K, bond dissociation enthalpies in kcal/mol, from a machine-learned potential, ±0.5 kcal/mol)**

CC1CC(C2CC2)CO1 + bromine (BrBr) → CC1CC(Br)CO1 + bromocyclopropane (BrC1CC1)
Broken: C-C in CC1CC(C2CC2)CO1 96.4, Br-Br in bromine (BrBr) 46.0
Formed: C-Br in CC1CC(Br)CO1 68.7, C-Br in bromocyclopropane (BrC1CC1) 77.5
ΔH = 142.4 - 146.2 = -3.8 kcal/mol